Proton affinities, calculated (gas phase, 298.15 K, machine-learned potential, ±2 kJ/mol):

COC(C)c1cnsn1

ion formed	atom	proton affinity (kJ/mol)
COC(C)c1cns[nH+]1	N	868
COC(C)c1c[nH+]sn1	N	853
C[OH+]C(C)c1cnsn1	O	829

COC(C)c1nnco1

ion formed	atom	proton affinity (kJ/mol)
COC(C)c1[nH+]nco1	N	895
COC(C)c1n[nH+]co1	N	867
C[OH+]C(C)c1nnco1	O	811

COC1(Br)CCOC1

ion formed	atom	proton affinity (kJ/mol)
COC1(Br)CC[OH+]C1	O	812
C[OH+]C1(Br)CCOC1	O	788

COC1(C(C)C)CCC1

ion formed	atom	proton affinity (kJ/mol)
C[OH+]C1(C(C)C)CCC1	O	847

COC1(C(F)(F)F)CO1

ion formed	atom	proton affinity (kJ/mol)
C[OH+]C1(C(F)(F)F)CO1	O	734

COC1(C(N)=O)CCC1

ion formed	atom	proton affinity (kJ/mol)
COC1(C(N)=[OH+])CCC1	O	890